Enthalpies of isomers, computed (isolated molecules, 298.15 K):

C10H16O2 (±0.9 kJ/mol):

{"isomer": "CCC(=O)/C=C\\[C@H](O)C1CCC1", "enthalpy_above_the_lowest_of_these_kj_per_mol": 0}
{"isomer": "CCC(=O)/C=C/[C@H](O)C1CCC1", "enthalpy_above_the_lowest_of_these_kj_per_mol": 1}

C11H9N (±0.9 kJ/mol):

{"isomer": "C=C(C#N)/C=C/c1ccccc1", "enthalpy_above_the_lowest_of_these_kj_per_mol": 0}
{"isomer": "C=C(C#N)/C=C\\c1ccccc1", "enthalpy_above_the_lowest_of_these_kj_per_mol": 23}

C16H19FN2O (±4 kJ/mol):

{"isomer": "Cc1cnc2ccccc2c1N(CF)[C@H]1CCCOC1", "enthalpy_above_the_lowest_of_these_kj_per_mol": 0}
{"isomer": "C=Cc1ccc(/C=N/[C@H]2CC[C@H]3NCOC[C@H]32)cc1F", "enthalpy_above_the_lowest_of_these_kj_per_mol": 98}

C16H22N4OS (±1.3 kJ/mol):

{"isomer": "C#C[C@]12[C@H](CN[C@@H]1SCc1ccncn1)COCN2C(C)C", "enthalpy_above_the_lowest_of_these_kj_per_mol": 0}
{"isomer": "C#C[C@]12[C@@H](CN[C@H]1SCc1ccncn1)COCN2C(C)C", "enthalpy_above_the_lowest_of_these_kj_per_mol": 12}
{"isomer": "C#C[C@]12[C@H](CN[C@H]1SCc1ccncn1)COCN2C(C)C", "enthalpy_above_the_lowest_of_these_kj_per_mol": 24}
{"isomer": "C#C[C@]12[C@@H](CN[C@@H]1SCc1ccncn1)COCN2C(C)C", "enthalpy_above_the_lowest_of_these_kj_per_mol": 29}

C17H18F3NO2 (±1.4 kJ/mol):

{"isomer": "C=C[C@H]1CC[C@](C=O)(C(F)(F)F)C[C@@H]1C(=O)Nc1ccccc1", "enthalpy_above_the_lowest_of_these_kj_per_mol": 0}
{"isomer": "C=C[C@H]1CC[C@](C=O)(C(F)(F)F)C[C@H]1C(=O)Nc1ccccc1", "enthalpy_above_the_lowest_of_these_kj_per_mol": 10}
{"isomer": "C=C[C@H]1CC[C@@](C=O)(C(F)(F)F)C[C@@H]1C(=O)Nc1ccccc1", "enthalpy_above_the_lowest_of_these_kj_per_mol": 13}
{"isomer": "C=C[C@H]1CC[C@@](C=O)(C(F)(F)F)C[C@H]1C(=O)Nc1ccccc1", "enthalpy_above_the_lowest_of_these_kj_per_mol": 14}

C10H14N2O2 (±1 kJ/mol):

{"isomer": "CC(=O)NCN(C)/C=C/c1ccco1", "enthalpy_above_the_lowest_of_these_kj_per_mol": 0}
{"isomer": "CC(=O)NCN(C)/C=C\\c1ccco1", "enthalpy_above_the_lowest_of_these_kj_per_mol": 19}

C13H14O2 (±1 kJ/mol):

{"isomer": "O=C1OC[C@H](C2CC2)[C@H]1c1ccccc1", "enthalpy_above_the_lowest_of_these_kj_per_mol": 0}
{"isomer": "O=C1OC[C@H](C2CC2)[C@@H]1c1ccccc1", "enthalpy_above_the_lowest_of_these_kj_per_mol": 5}

C12H11F3O2 (±1.1 kJ/mol):

{"isomer": "CC(=O)O[C@H]1C[C@@H]1c1ccc(C(F)(F)F)cc1", "enthalpy_above_the_lowest_of_these_kj_per_mol": 0}
{"isomer": "CC(=O)O[C@H]1C[C@H]1c1ccc(C(F)(F)F)cc1", "enthalpy_above_the_lowest_of_these_kj_per_mol": 1}